Calculated electron affinities of radicals (gas phase, 298.15 K, ±0.5 kcal/mol)

| radical | anion | electron affinity (kcal/mol) |
| --- | --- | --- |
| [CH2]S(=O)(=O)C=C=CCC#N | [CH2-]S(=O)(=O)C=C=CCC#N | 61.5 |
| CS(=O)(=O)C=C=C[CH]C#N | CS(=O)(=O)C=C=C[CH-]C#N | 60.0 |